## Computed enthalpies of isomers (isolated molecules, 298.15 K)

### C9H9N3S (±2 kJ/mol)

isomer: ΔH relative to the lowest isomer listed (kJ/mol)
c1ccc(SCn2cncn2)cc1: 7.0
c1c2c(cc3n[nH]nc13)SCCC2: 18.2
CN(c1ccsc1)c1ccncn1: 0.0
C[C@@H](c1ccccc1)c1nnns1: 69.3

### C12H12N2O2 (±1.1 kJ/mol)

CC(=O)N/C=C/OCc1ccc(C#N)cc1: 11.1
CC(=O)N/C=C\OCc1ccc(C#N)cc1: 0.0

### C5H10O2Si (±0.8 kJ/mol)

O=C(O)[C@@H]1CC[C@@H]1[SiH3]: 0.0
O=C(O)[C@@H]1CC[C@H]1[SiH3]: 0.8

### C9H10O2S (±0.9 kJ/mol)

C#CC/C(=C\C=C)C(=O)[S@@](C)=O: 0.0
C#CC/C(=C/C=C)C(=O)[S@@](C)=O: 11.1

### C12H9FOS (±3 kJ/mol)

CC(=O)c1ccc(-c2ccc(F)cc2)s1: 0.0
Fc1ccc(C(=S)Cc2ccco2)cc1: 113.7

### C16H22OS (±1.2 kJ/mol)

c1ccc(OC[C@@]23CCCC[C@H]2CSCC3)cc1: 0.0
c1ccc(OC[C@@]23CCCC[C@@H]2CSCC3)cc1: 1.9

### C4H8FNO2 (±1.5 kJ/mol)

O=C(CO)NCCF: 0.0
CN(CF)C(=O)CO: 15.6
N[C@@H](O)C(=O)CCF: 29.4
N[C@@H](O)CC(=O)CF: 31.6
CN(CO)C(=O)CF: 31.9

### C12H18O2SSi (±1.1 kJ/mol)

C[Si](C)(C)/C=C\c1cccc(S(C)(=O)=O)c1: 9.2
C[Si](C)(C)/C=C/c1cccc(S(C)(=O)=O)c1: 0.0